Molecules in contact (computed, isolated molecules, best geometry found, against the relaxed molecules far apart, from a machine-learned potential, ±0.4 kJ/mol):

pair: binding energy (kJ/mol), closest contact
- S/C=C/Br with O (water): 18, H···O 2.26 Å
- CCC(C)=N with Clc1ccccc1 (chlorobenzene): 21, H···H 2.76 Å
- NO (hydroxylamine) with c1ccc2ccccc2c1 (naphthalene): 17, H···C 2.42 Å
- OC[C@@H](Br)CF with COC (dimethyl ether): 27, H···O 1.83 Å
- NC#CCCl with CS (methanethiol): 24, H···S 2.61 Å
- OCCN=C=S with S (hydrogen sulfide): 26, H···S 2.43 Å
- O=C=CCCF with CN(C)C (trimethylamine): 24, H···H 2.42 Å
- CF (fluoromethane) with CCl (chloromethane): 11, F···H 2.36 Å